Enthalpies of isomers, calculated (isolated molecules, 298.15 K)

C7H13FO2S (±0.5 kcal/mol)

| isomer | enthalpy above the lowest of these (kcal/mol) |
| --- | --- |
| CCO[C@@H]1CSCC[C@@]1(O)F | 0.0 |
| C[C@@]1(S(C)(=O)=O)CC[C@@H](F)C1 | 3.4 |
| C[C@@]1(F)CCC[C@@H]1S(C)(=O)=O | 4.1 |
| CSCCOCOC1(F)CC1 | 45.4 |

C5H6F3NO2 (±0.2 kcal/mol)

| isomer | enthalpy above the lowest of these (kcal/mol) |
| --- | --- |
| NCC(=O)/C=C(\O)C(F)(F)F | 0.0 |
| NCC(=O)/C=C(/O)C(F)(F)F | 12.8 |